# Acidities, calculated (isolated molecules, 298.15 K, ±0.5 kcal/mol)

## CC(=O)C(O)Cl

ion formed: atom, deprotonation enthalpy (kcal/mol)
- [CH2-]C(=O)C(O)Cl: C, 347.9
- CC(=O)[C-](O)Cl: C, 359.2

## COCN=CCC(=O)OC

- COCN=C[CH-]C(=O)OC: C, 343.8

## O=CN1CCC(F)CC1=O

- O=CN1CCC(F)[CH-]C1=O: C, 345.5

## C#CCC[SiH2]c1ccco1

- [C-]#CCC[SiH2]c1ccco1: C, 373.3

## O=C(CCl)NCc1ccncc1

- O=C(CCl)[N-]Cc1ccncc1: N, 345.8
- O=C([CH-]Cl)NCc1ccncc1: C, 359.6

## NCNC(=O)CC(F)(F)F

- NC[N-]C(=O)CC(F)(F)F: N, 347.6
- NCNC(=O)[CH-]C(F)(F)F: C, 354.5
- [NH-]CNC(=O)CC(F)(F)F: N, 375.5

## CS(=O)(=O)c1cnc(O)cn1

- CS(=O)(=O)c1cnc([O-])cn1: O, 322.0
- [CH2-]S(=O)(=O)c1cnc(O)cn1: C, 359.9

## NC=NN

- [NH-]C=NN: N, 366.5
- [NH-]N=CN: N, 378.3